**Reaction energies (calculated, isolated molecules, 298.15 K, from a machine-learned potential, ±2 kJ/mol)**

reaction,type,heat of reaction (kJ/mol)
methanol (CO) + COCSCC(=O)O ⇌ COCSCC(=O)OC + water (O),reverse of the hydrolysis of the C(=O)-O bond,-23
COC(=O)CSC(Cl)OC + hydrogen chloride (Cl) ⇌ COCSCC(=O)OC + chlorine (ClCl),reverse of the chlorination of a saturated carbon,125
CSCCCC=O ⇌ CSCC=CC=O + hydrogen ([H][H]),reverse of the hydrogenation of the C=C bond,107
CSCC=CC(O)C#N ⇌ CSCC=CC=O + hydrogen cyanide (C#N),reverse of the addition of hydrogen cyanide to the carbonyl group,38
COC(=O)C1CCOC1 ⇌ COC(=O)C1C=COC1 + hydrogen ([H][H]),reverse of the hydrogenation of the C=C bond,107
COC(=O)C1C=COC1Cl + hydrogen chloride (Cl) ⇌ COC(=O)C1C=COC1 + chlorine (ClCl),reverse of the chlorination of a saturated carbon,132
COC(=N)CC(=O)OCCl + hydrogen chloride (Cl) ⇌ COC(=N)CC(=O)OC + chlorine (ClCl),reverse of the chlorination of a saturated carbon,116
CCC(=O)OC + COC=N ⇌ COC(=N)CC(=O)OC + methane (C),reverse of the exchange of groups with methane,-26
CCC=CCCOC ⇌ C=CC=CCCOC + hydrogen ([H][H]),reverse of the hydrogenation of the C=C bond,109
propene (C=CC) + C=CCCOC ⇌ C=CC=CCCOC + methane (C),reverse of the exchange of groups with methane,-36
CN=NCC(O)C#N ⇌ CN=NCC=O + hydrogen cyanide (C#N),reverse of the addition of hydrogen cyanide to the carbonyl group,67
CN=NCC(O)O ⇌ CN=NCC=O + water (O),reverse of the hydration of the carbonyl group,41